**Heats of reaction, computed (gas phase, 298.15 K, from a machine-learned potential, ±0.6 kcal/mol)**

| reaction | reaction enthalpy (kcal/mol) |
| --- | --- |
| C#CC1CCCCC1Br + hydrogen chloride (Cl) -> C#CC1CCCCC1Cl + hydrogen bromide (Br) | 1.8 |
| C#CC1CCCCC1Br + methane (C) -> acetylene (C#C) + CC1CCCCC1Br | 5.6 |
| C#CC1CCCCC1Br + hydrogen ([H][H]) -> C=CC1CCCCC1Br | -40.6 |
| C#CC1CCCCC1Br -> C#CC1=CCCCC1 + hydrogen bromide (Br) | 14.1 |
| C#CC1CCCCC1Br + chlorine (ClCl) -> C#CC1CCC(Cl)CC1Br + hydrogen chloride (Cl) | -31.1 |
| C#CC1CCCCC1Br + chlorine (ClCl) -> C#CC1CCCC(Cl)C1Br + hydrogen chloride (Cl) | -30.0 |
| C#CC1CCCCC1Br + ammonia (N) -> C#CC1CCCCC1N + hydrogen bromide (Br) | 3.6 |
| C#CC1CCCCC1Br -> C#CC1C=CCCC1 + hydrogen bromide (Br) | 18.3 |
| C#CC1CCCCC1C(F)(F)F + methane (C) -> acetylene (C#C) + CC1CCCCC1C(F)(F)F | 6.1 |
| C#CC1CCCCC1C(F)(F)F + hydrogen ([H][H]) -> C=CC1CCCCC1C(F)(F)F | -40.6 |
| C#CC1CCCCC1C(F)(F)F + chlorine (ClCl) -> C#CC1C(Cl)CCCC1C(F)(F)F + hydrogen chloride (Cl) | -30.9 |
| C#CC1CCCCC1C(F)(F)F + chlorine (ClCl) -> C#CC1CCCC(Cl)C1C(F)(F)F + hydrogen chloride (Cl) | -27.8 |
| C#CC1CCCCC1C(F)(F)F + methane (C) -> C#CC1CCCCC1C + fluoroform (FC(F)F) | 7.1 |
| C#CC1CCCCC1C=O + hydroxylamine (NO) -> C#CC1CCCCC1C=NO + water (O) | -13.2 |
| C#CC1CCCCC1C=O + methanol (CO) -> C#CC1CCCCC1C(O)OC | -12.4 |
| C#CC1CCCCC1C=O + hydrogen ([H][H]) -> C#CC1CCCCC1CO | -17.9 |
| C#CC1CCCCC1C=O + methane (C) -> C#CC1CCCCC1C + formaldehyde (C=O) | 9.4 |
| C#CC1CCCCC1C=O + chlorine (ClCl) -> C#CC1CCCC(Cl)C1C=O + hydrogen chloride (Cl) | -30.5 |
| C#CC1CCCCC1C=O + hydrogen cyanide (C#N) -> C#CC1CCCCC1C(O)C#N | -14.7 |
| C#CC1CCCCC1C=O + hydrogen ([H][H]) -> C=CC1CCCCC1C=O | -40.1 |
| C#CC1CCCCC1C=O + hydrogen peroxide (OO) -> C#CC1CCCCC1C(=O)O + water (O) | -88.4 |
| C#CC1CCCCC1CO -> C#CC1CCCCC1C=O + hydrogen ([H][H]) | 17.9 |
| C#CC1CCCCC1CO + methane (C) -> C#CC1CCCCC1C + methanol (CO) | 5.7 |
| C#CC1CCCCC1CO + chlorine (ClCl) -> C#CC1CCCCC1C(O)Cl + hydrogen chloride (Cl) | -34.5 |
| C#CC1CCCCC1CO + methane (C) -> acetylene (C#C) + CC1CCCCC1CO | 8.3 |
| C#CC1CCCCC1CO + chlorine (ClCl) -> C#CC1C(Cl)CCCC1CO + hydrogen chloride (Cl) | -30.5 |
| C#CC1CCCCC1CO -> C#CC1CCCCC1=C + water (O) | 8.0 |
| C#CC1CCCCC1CO + hydrogen ([H][H]) -> C=CC1CCCCC1CO | -40.0 |
| C#CC1CCCCC1Cl + chlorine (ClCl) -> C#CC1CCC(Cl)CC1Cl + hydrogen chloride (Cl) | -31.4 |
| C#CC1CCCCC1Cl + hydrogen ([H][H]) -> C=CC1CCCCC1Cl | -40.5 |
| C#CC1CCCCC1Cl -> C#CC1C=CCCC1 + hydrogen chloride (Cl) | 16.5 |
| C#CC1CCCCC1Cl -> C#CC1=CCCCC1 + hydrogen chloride (Cl) | 12.2 |
| C#CC1CCCCC1Cl + chlorine (ClCl) -> C#CC1C(Cl)CCCC1Cl + hydrogen chloride (Cl) | -29.0 |
| C#CC1CCCCC1Cl + water (O) -> C#CC1CCCCC1O + hydrogen chloride (Cl) | 3.4 |
| C#CC1CCCCC1Cl + methane (C) -> acetylene (C#C) + CC1CCCCC1Cl | 5.6 |
| C#CC1CCCCC1F + chlorine (ClCl) -> C#CC1CCC(Cl)CC1F + hydrogen chloride (Cl) | -30.5 |
| C#CC1CCCCC1F + chlorine (ClCl) -> C#CC1C(F)CCCC1Cl + hydrogen chloride (Cl) | -30.2 |
| C#CC1CCCCC1F + hydrogen ([H][H]) -> C=CC1CCCCC1F | -40.2 |
| C#CC1CCCCC1F + methane (C) -> acetylene (C#C) + CC1CCCCC1F | 5.9 |
| C#CC1CCCCC1O + chlorine (ClCl) -> C#CC1C(O)CCCC1Cl + hydrogen chloride (Cl) | -30.0 |
| C#CC1CCCCC1O + methane (C) -> acetylene (C#C) + CC1CCCCC1O | 8.2 |
| C#CC1CCCCC1O -> C#CC1=CCCCC1 + water (O) | 8.8 |
| C#CC1CCCCC1O + hydrogen ([H][H]) -> C=CC1CCCCC1O | -40.0 |
| C#CC1CCCCC1O + chlorine (ClCl) -> C#CC1CCC(Cl)CC1O + hydrogen chloride (Cl) | -31.5 |
| C#CC1CCCCC1O -> C#CC1CCCCC1=O + hydrogen ([H][H]) | 17.9 |
| C#CC1CCCCC1O -> C#CC1C=CCCC1 + water (O) | 13.1 |
| C#CC1CCCCC1S + chlorine (ClCl) -> C#CC1(Cl)CCCCC1S + hydrogen chloride (Cl) | -28.0 |
| C#CC1CCCCC1S + methane (C) -> acetylene (C#C) + CC1CCCCC1S | 7.1 |
| C#CC1CCCCC1S + chlorine (ClCl) -> C#CC1CCCC(Cl)C1S + hydrogen chloride (Cl) | -29.7 |
| C#CC1CCCCC1S + hydrogen ([H][H]) -> C=CC1CCCCC1S | -40.1 |
| C#CC1CCCCC1S(C)(=O)=O + methane (C) -> acetylene (C#C) + CC1CCCCC1S(C)(=O)=O | 7.4 |
| C#CC1CCCCC1S(C)(=O)=O + chlorine (ClCl) -> C#CC1C(Cl)CCCC1S(C)(=O)=O + hydrogen chloride (Cl) | -30.3 |
| C#CC1CCCCC1S(C)(=O)=O + hydrogen ([H][H]) -> C=CC1CCCCC1S(C)(=O)=O | -39.7 |
| C#CC1CCCCC1S(C)(=O)=O + chlorine (ClCl) -> C#CC1(Cl)CCCCC1S(C)(=O)=O + hydrogen chloride (Cl) | -25.2 |
| C#CC1CCCCC1SC + hydrogen ([H][H]) -> C=CC1CCCCC1SC | -40.5 |
| C#CC1CCCCC1SC + chlorine (ClCl) -> C#CC1CCCCC1SCCl + hydrogen chloride (Cl) | -28.5 |
| C#CC1CCCCC1SC + hydrogen peroxide (OO) -> C#CC1CCCCC1S(C)=O + water (O) | -52.0 |
| C#CC1CCCCC1SC + chlorine (ClCl) -> C#CC1CCC(Cl)CC1SC + hydrogen chloride (Cl) | -31.5 |
| C#CC1CCCCC1SC + methane (C) -> acetylene (C#C) + CSC1CCCCC1C | 6.4 |
| C#CC1CCCCC1c1ccccc1 + chlorine (ClCl) -> C#CC1CCC(Cl)CC1c1ccccc1 + hydrogen chloride (Cl) | -31.9 |
| C#CC1CCCCC1c1ccccc1 + nitric acid (O[N+](=O)[O-]) -> C#CC1CCCCC1c1ccc([N+](=O)[O-])cc1 + water (O) | -30.9 |
| C#CC1CCCCC1c1ccccc1 + chlorine (ClCl) -> C#CC1CCCCC1c1cccc(Cl)c1 + hydrogen chloride (Cl) | -29.8 |
| C#CC1CCCCC1c1ccccc1 + hydrogen ([H][H]) -> C=CC1CCCCC1c1ccccc1 | -40.2 |
| C#CC1CCCCC1c1ccccc1 + methane (C) -> acetylene (C#C) + CC1CCCCC1c1ccccc1 | 6.4 |
| C#CC1CCCCC1c1ccccc1 + chlorine (ClCl) -> C#CC1CCCCC1(Cl)c1ccccc1 + hydrogen chloride (Cl) | -29.7 |
| C#CC1CCCCC1c1ccccc1 + nitric acid (O[N+](=O)[O-]) -> C#CC1CCCCC1c1cccc([N+](=O)[O-])c1 + water (O) | -31.4 |
| C#CC1CCCCC1c1ccccc1 + chlorine (ClCl) -> C#CC1CCCCC1c1ccc(Cl)cc1 + hydrogen chloride (Cl) | -29.6 |
| C=CC1CCCCC1C(=O)OC + hydrogen bromide (Br) -> COC(=O)C1CCCCC1CCBr | -16.3 |
| C=CC1CCCCC1C(=O)OC + bromine (BrBr) -> COC(=O)C1CCCCC1C(Br)CBr | -27.5 |
| C=CC1CCCCC1C(=O)OC + hydrogen bromide (Br) -> COC(=O)C1CCCCC1C(C)Br | -18.0 |
| C=CC1CCCCC1C(=O)OC + chlorine (ClCl) -> C=CC1CCCC(Cl)C1C(=O)OC + hydrogen chloride (Cl) | -29.2 |
| C=CC1CCCCC1C(=O)OC + methane (C) -> C=CC1CCCCC1C + methyl formate (COC=O) | 9.4 |
| C=CC1CCCCC1C(=O)OC + chlorine (ClCl) -> C=CC1C(Cl)CCCC1C(=O)OC + hydrogen chloride (Cl) | -31.3 |
| C=CC1CCCCC1C(=O)OC + hydrogen ([H][H]) -> CCC1CCCCC1C(=O)OC | -29.5 |
| C=CC1CCCCC1C(=O)OC + hydrogen chloride (Cl) -> COC(=O)C1CCCCC1CCCl | -14.0 |